**Tautomeric equilibria, calculated (gas phase, 298.15 K, from a machine-learned potential, ±0.5 kcal/mol)**

{"tautomer_a": "N=C(O)C1CCCC(Cc2ccccc2)O1", "tautomer_b": "NC(=O)C1CCCC(Cc2ccccc2)O1", "delta_h_a_to_b_kcal_per_mol": -14.1, "delta_g_a_to_b_kcal_per_mol": -14.7}
{"tautomer_a": "NC(O)=C1CCCC(Cc2ccccc2)O1", "tautomer_b": "NC(=O)C1CCCC(Cc2ccccc2)O1", "delta_h_a_to_b_kcal_per_mol": -26.1, "delta_g_a_to_b_kcal_per_mol": -26.0}
{"tautomer_a": "N=C(O)C1CCCC(Cl)O1", "tautomer_b": "NC(=O)C1CCCC(Cl)O1", "delta_h_a_to_b_kcal_per_mol": -13.8, "delta_g_a_to_b_kcal_per_mol": -14.3}
{"tautomer_a": "NC(O)=C1CCCC(Cl)O1", "tautomer_b": "NC(=O)C1CCCC(Cl)O1", "delta_h_a_to_b_kcal_per_mol": -24.8, "delta_g_a_to_b_kcal_per_mol": -24.8}
{"tautomer_a": "N=C(O)C1CCCC(N)O1", "tautomer_b": "NC(=O)C1CCCC(N)O1", "delta_h_a_to_b_kcal_per_mol": -12.4, "delta_g_a_to_b_kcal_per_mol": -12.8}
{"tautomer_a": "NC(O)=C1CCCC(N)O1", "tautomer_b": "NC(=O)C1CCCC(N)O1", "delta_h_a_to_b_kcal_per_mol": -24.9, "delta_g_a_to_b_kcal_per_mol": -24.7}
{"tautomer_a": "NC(O)=C1CCCC(c2ccccc2)O1", "tautomer_b": "NC(=O)C1CCCC(c2ccccc2)O1", "delta_h_a_to_b_kcal_per_mol": -25.0, "delta_g_a_to_b_kcal_per_mol": -24.7}
{"tautomer_a": "N=C(O)C1CCCC(c2ccccc2)O1", "tautomer_b": "NC(=O)C1CCCC(c2ccccc2)O1", "delta_h_a_to_b_kcal_per_mol": -13.5, "delta_g_a_to_b_kcal_per_mol": -13.9}
{"tautomer_a": "NC1CCCC(=C(O)O)O1", "tautomer_b": "NC1CCCC(C(=O)O)O1", "delta_h_a_to_b_kcal_per_mol": -23.7, "delta_g_a_to_b_kcal_per_mol": -22.8}
{"tautomer_a": "NC1CCCC(=[N+]([O-])O)O1", "tautomer_b": "NC1CCCC([N+](=O)[O-])O1", "delta_h_a_to_b_kcal_per_mol": -14.2, "delta_g_a_to_b_kcal_per_mol": -13.6}
{"tautomer_a": "NCC1CCCC(=C(O)O)O1", "tautomer_b": "NCC1CCCC(C(=O)O)O1", "delta_h_a_to_b_kcal_per_mol": -23.8, "delta_g_a_to_b_kcal_per_mol": -22.9}
{"tautomer_a": "NCC1CCCC(=C(N)O)O1", "tautomer_b": "NCC1CCCC(C(N)=O)O1", "delta_h_a_to_b_kcal_per_mol": -25.7, "delta_g_a_to_b_kcal_per_mol": -25.5}
{"tautomer_a": "N=C(O)C1CCCC(CN)O1", "tautomer_b": "NCC1CCCC(C(N)=O)O1", "delta_h_a_to_b_kcal_per_mol": -12.4, "delta_g_a_to_b_kcal_per_mol": -12.8}
{"tautomer_a": "OC(O)=C1CCCC(Br)O1", "tautomer_b": "O=C(O)C1CCCC(Br)O1", "delta_h_a_to_b_kcal_per_mol": -22.2, "delta_g_a_to_b_kcal_per_mol": -21.6}
{"tautomer_a": "OC(O)=C1CCCC(Cc2ccccc2)O1", "tautomer_b": "O=C(O)C1CCCC(Cc2ccccc2)O1", "delta_h_a_to_b_kcal_per_mol": -24.3, "delta_g_a_to_b_kcal_per_mol": -23.4}
{"tautomer_a": "OC(O)=C1CCCC(F)O1", "tautomer_b": "O=C(O)C1CCCC(F)O1", "delta_h_a_to_b_kcal_per_mol": -23.1, "delta_g_a_to_b_kcal_per_mol": -22.2}
{"tautomer_a": "OC(O)=C1CCCC(O)O1", "tautomer_b": "O=C(O)C1CCCC(O)O1", "delta_h_a_to_b_kcal_per_mol": -24.2, "delta_g_a_to_b_kcal_per_mol": -23.5}